Reaction energies, calculated (gas phase, 298.15 K, ±3 kJ/mol)

reaction: type | reaction enthalpy (kJ/mol)
- OCC=CC=CC1CO1 + ClCl ⇌ OCC=CC=CC1(Cl)CO1 + Cl: chlorination of a saturated carbon | -126.1
- OCC=CC=CC1CO1 ⇌ O=CC=CC=CC1CO1 + [H][H]: loss of hydrogen from the alcohol | 56.7
- OCC=CC=CC1CO1 + [H][H] ⇌ OCCCC=CC1CO1: hydrogenation of the C=C bond | -106.1
- OCC=CC=CC1CO1 + C=CC=C ⇌ OCC1CC=CCC1C=CC1CO1: Diels-Alder reaction with 1,3-butadiene | -151.4